**Electron affinities of radicals (calculated, isolated molecules, 298.15 K, from a machine-learned potential, ±0.5 kcal/mol)**

radical,anion,electron affinity (kcal/mol)
C#C[C](O)C(=O)CC(=C)C,C#C[C-](O)C(=O)CC(=C)C,44.3
C#C[C](O)C(=O)CC#CC,C#C[C-](O)C(=O)CC#CC,44.4
C#CC(O)C(=O)[CH]C(=C)C,C#CC(O)C(=O)[CH-]C(=C)C,54.6
COCCC([O])OC,COCCC([O-])OC,56.1
C#CC(O)C(=O)[CH]C#CC,C#CC(O)C(=O)[CH-]C#CC,56.6
COc1ccc(CC([O])(OC)B(O)O)cc1,COc1ccc(CC([O-])(OC)B(O)O)cc1,60.6
COc1ccc(C(C)([O])OC)cc1,COc1ccc(C(C)([O-])OC)cc1,61.5
C#CC([O])C(=O)CC(=C)C,C#CC([O-])C(=O)CC(=C)C,64.2
C#CC([O])C(=O)CC#CC,C#CC([O-])C(=O)CC#CC,65.4
[C]#CC(O)C(=O)CC(=C)C,[C-]#CC(O)C(=O)CC(=C)C,81.0
[C]#CC(O)C(=O)CC#CC,[C-]#CC(O)C(=O)CC#CC,82.4